Computed heats of reaction (gas phase, 298.15 K, ±2 to 4 kJ/mol)

reaction	type	reaction enthalpy (kJ/mol)	ΔG (kJ/mol)	log10 K
O=Cc1ccc2cc(C3CC3)oc2c1 + methane, C = formaldehyde, C=O + Cc1ccc2cc(C3CC3)oc2c1	exchange of groups with methane	62	53	-9.3
O=Cc1ccc2cc(C3CC3)oc2c1 + hydrogen, [H][H] = OCc1ccc2cc(C3CC3)oc2c1	hydrogenation of the C=O bond	-53	-18	3.2
O=Cc1ccc2cc(C3CC3)oc2c1 + hydrogen cyanide, C#N = N#CC(O)c1ccc2cc(C3CC3)oc2c1	addition of hydrogen cyanide to the carbonyl group	-26	19	-3.4
O=Cc1ccc2cc(C3CC3)oc2c1 + hydroxylamine, NO = ON=Cc1ccc2cc(C3CC3)oc2c1 + water, O	oxime formation	-48	-43	7.5
O=Cc1ccc2cc(C3CC3)oc2c1 + water, O = OC(O)c1ccc2cc(C3CC3)oc2c1	hydration of the carbonyl group	-8	39	-6.8
O=Cc1ccc2cc(C3CC3)oc2c1 + hydrogen, [H][H] = CCCc1cc2ccc(C=O)cc2o1	opening of the three-membered ring with hydrogen	-149	-116	20.3
O=Cc1ccc2cc(C3CC3)oc2c1 + chlorine, ClCl = O=Cc1ccc2cc(C3CC3Cl)oc2c1 + hydrogen chloride, Cl	chlorination of a saturated carbon	-110	-107	18.8
O=Cc1ccc2cc(C3CC3)oc2c1 + nitric acid, O[N+](=O)[O-] = O=Cc1cc([N+](=O)[O-])c2cc(C3CC3)oc2c1 + water, O	nitration of the aromatic ring with nitric acid	-126	-119	20.9
CC(C)c1ccc2c(N(C)C)c(Cl)ccc2c1 + nitric acid, O[N+](=O)[O-] = CC(C)c1cc([N+](=O)[O-])c2c(N(C)C)c(Cl)ccc2c1 + water, O	nitration of the aromatic ring with nitric acid	-107	-100	17.5
CC(C)c1ccc2c(N(C)C)c(Cl)ccc2c1 + nitric acid, O[N+](=O)[O-] = CC(C)c1cc2ccc(Cl)c(N(C)C)c2cc1[N+](=O)[O-] + water, O	nitration of the aromatic ring with nitric acid	-114	-106	18.6
CC(C)c1ccc2c(N(C)C)c(Cl)ccc2c1 + methane, C = ethane, CC + CCc1ccc2c(N(C)C)c(Cl)ccc2c1	exchange of groups with methane	16	11	-1.9
CC(C)c1ccc2c(N(C)C)c(Cl)ccc2c1 + chlorine, ClCl = CC(CCl)c1ccc2c(N(C)C)c(Cl)ccc2c1 + hydrogen chloride, Cl	chlorination of a saturated carbon	-120	-117	20.5
CC(C)c1ccc2c(N(C)C)c(Cl)ccc2c1 + chlorine, ClCl = CC(C)c1ccc2c(N(C)CCl)c(Cl)ccc2c1 + hydrogen chloride, Cl	chlorination of a saturated carbon	-138	-134	23.5
CC(C)c1ccc2c(N(C)C)c(Cl)ccc2c1 + chlorine, ClCl = CC(C)c1ccc2c(N(C)C)c(Cl)ccc2c1Cl + hydrogen chloride, Cl	chlorination of the aromatic ring	-119	-116	20.3
CC(C)c1ccc2c(N(C)C)c(Cl)ccc2c1 + chlorine, ClCl = CC(C)c1cc2ccc(Cl)c(N(C)C)c2cc1Cl + hydrogen chloride, Cl	chlorination of the aromatic ring	-123	-119	20.8
CCC=NCN(C)C + chlorine, ClCl = CN(C)CN=CCCCl + hydrogen chloride, Cl	chlorination of a saturated carbon	-115	-113	19.8
CCC=NCN(C)C + methane, C = C=NCN(C)C + propane, CCC	exchange of groups with methane	37	31	-5.4
CCC=NCN(C)C + hydrogen, [H][H] = CCCNCN(C)C	hydrogenation of the C=N bond	-83	-48	8.3
CCC=NCN(C)C + chlorine, ClCl = CC(Cl)C=NCN(C)C + hydrogen chloride, Cl	chlorination of a saturated carbon	-125	-122	21.3